Calculated positions (Å), a relaxed molecule. Atoms in the order of the SMILES, hydrogens last

CC(=O)O[C@@](N)(C#N)CC#N:

| atom | x (Å) | y (Å) | z (Å) |
| --- | --- | --- | --- |
| C1 | -0.831 | -1.918 | 1.826 |
| C2 | -0.214 | -0.644 | 1.345 |
| O3 | 0.539 | 0.061 | 1.959 |
| O4 | -0.625 | -0.368 | 0.075 |
| C5 | -0.146 | 0.836 | -0.569 |
| N6 | -0.767 | 0.956 | -1.843 |
| C7 | -0.527 | 2.012 | 0.243 |
| N8 | -0.854 | 2.949 | 0.833 |
| C9 | 1.381 | 0.798 | -0.742 |
| C10 | 1.760 | -0.361 | -1.546 |
| N11 | 2.017 | -1.284 | -2.192 |
| H12 | -1.914 | -1.811 | 1.848 |
| H13 | -0.591 | -2.723 | 1.136 |
| H14 | -0.457 | -2.143 | 2.817 |
| H15 | -0.546 | 0.151 | -2.417 |
| H16 | -1.770 | 1.032 | -1.754 |
| H17 | 1.685 | 1.709 | -1.251 |
| H18 | 1.861 | 0.749 | 0.231 |